## Electron affinities of radicals (computed, isolated molecules, 298.15 K, ±0.6 kcal/mol)

| radical | anion | electron affinity (kcal/mol) |
| --- | --- | --- |
| CC(C)([S])CS(C)(=O)=O | CC(C)([S-])CS(C)(=O)=O | 64.3 |
| CC(C)(S)[CH]S(C)(=O)=O | CC(C)(S)[CH-]S(C)(=O)=O | 53.1 |
| [CH2]S(=O)(=O)CC(C)(C)S | [CH2-]S(=O)(=O)CC(C)(C)S | 58.2 |
| [CH2]C(=O)N1CCC(c2ccccc2)CC1=O | [CH2-]C(=O)N1CCC(c2ccccc2)CC1=O | 46.1 |
| CC(=O)N1CCC(c2ccccc2)[CH]C1=O | CC(=O)N1CCC(c2ccccc2)[CH-]C1=O | 51.5 |
| [O]C(=O)CC(=O)c1cccc([N+](=O)[O-])c1 | O=C([O-])CC(=O)c1cccc([N+](=O)[O-])c1 | 97.0 |
| O=C(O)[CH]C(=O)c1cccc([N+](=O)[O-])c1 | O=C(O)[CH-]C(=O)c1cccc([N+](=O)[O-])c1 | 87.0 |
| [CH2]C(=O)OC(N)CCCl | [CH2-]C(=O)OC(N)CCCl | 47.4 |
| [CH2]C(=O)Nc1cccc(C2CC2)c1C#N | [CH2-]C(=O)Nc1cccc(C2CC2)c1C#N | 51.9 |
| CC(=O)[N]c1cccc(C2CC2)c1C#N | CC(=O)[N-]c1cccc(C2CC2)c1C#N | 72.8 |
| [C]#CCCN=C | [C-]#CCCN=C | 69.5 |
| [CH2]C(=O)NCC=CC(=O)CC(F)(F)F | [CH2-]C(=O)NCC=CC(=O)CC(F)(F)F | 46.4 |
| CC(=O)[N]CC=CC(=O)CC(F)(F)F | CC(=O)[N-]CC=CC(=O)CC(F)(F)F | 77.5 |
| CC(=O)NCC=CC(=O)[CH]C(F)(F)F | CC(=O)NCC=CC(=O)[CH-]C(F)(F)F | 77.2 |
| [CH2]S(=O)(=O)CON=O | [CH2-]S(=O)(=O)CON=O | 61.1 |